# Enthalpies of isomers of C9H12O2S, calculated (gas phase, 298.15 K, ±0.2 kcal/mol)

isomer: ΔH relative to the lowest isomer listed (kcal/mol)
COC/C=C(/O)Cc1cccs1: 4.2
COC/C=C(\O)Cc1cccs1: 0.0